**Computed isomers (isolated molecules, 298.15 K)**

C10H14O (±0.2 kcal/mol)

isomer	enthalpy above the lowest of these (kcal/mol)
C=C/C=C/COC(C=C)C=C	0.0
C=C/C=C\COC(C=C)C=C	1.1

C14H17NO (±0.7 kcal/mol)

isomer	enthalpy above the lowest of these (kcal/mol)
CCc1cc(N)c2ccc(CCO)cc2c1	0.0
CC(C)(C)c1cc2ccccc2nc1CO	6.0
COc1ccc2c(C(C)(C)C)cccc2n1	8.0
O=C(N[C@H]1CC[C@@H]2CC[C@@H]21)c1ccccc1	14.7
CC(=O)[C@H]1CC[C@H](/C=N/c2ccccc2)C1	19.4
CC(C)(C)c1cc(Cc2ccccc2)on1	33.7
C#C[C@H]1CNc2cc(O)c(C(C)C)cc2C1	44.6
C[C@]1(/C=C/c2cncc3c2CC3)C[C@H]1CO	70.2